# Isomers (calculated, isolated molecules, 298.15 K)

## C13H13F3 (±1.1 kJ/mol)

isomer: relative enthalpy (kJ/mol)
FC(F)(F)c1cccc(/C=C/CC2CC2)c1: 0
FC(F)(F)c1cccc(/C=C\CC2CC2)c1: 8

## C7H14N2O2 (±0.9 kJ/mol)

OC[C@]12CCCN[C@H]1OCN2: 0
OC[C@]12CCCN[C@@H]1OCN2: 32

## C10H17N5 (±1 kJ/mol)

C1CC[C@H]2[C@@H](C1)C[C@H]2NCc1nn[nH]n1: 0
C1CC[C@H]2[C@@H](C1)C[C@@H]2NCc1nn[nH]n1: 0
C1CC[C@H]2[C@H](C1)C[C@@H]2NCc1nn[nH]n1: 18
C1CC[C@H]2[C@H](C1)C[C@H]2NCc1nn[nH]n1: 28

## C9H21NSi (±2 kJ/mol)

C[Si](C)(C)[C@H]1CC[C@H](CN)C1: 0
CC(C)(C)[C@H]1C[N@@]1[Si](C)(C)C: 15
C=C(C)[C@H](CN)C[Si](C)(C)C: 41
CCCN(C)/C=C/[Si](C)(C)C: 59
C[Si](C)(C)[C@H](N)CC1CCC1: 86
CC(C)(C)[N@]1C[C@H]1[Si](C)(C)C: 96

## C7H8O3 (±0.8 kJ/mol)

C=C/C=C(\O)C(=O)[C@H]1CO1: 0
C=C/C=C(/O)C(=O)[C@H]1CO1: 20

## C4H4F4O (±0.8 kJ/mol)

FC(F)[C@H]1O[C@@H]1C(F)F: 0
FC(F)[C@@H]1O[C@@H]1C(F)F: 10

## C15H32FN5OSi (±1.4 kJ/mol)

C[C@H]1CNCN[C@@]1(CC/C(=N/O)C1(F)CNCNC1)[Si](C)(C)C: 0
C[C@H]1CNCN[C@@]1(CC/C(=N\O)C1(F)CNCNC1)[Si](C)(C)C: 12
C[C@H]1CNCN[C@]1(CC/C(=N\O)C1(F)CNCNC1)[Si](C)(C)C: 15
C[C@H]1CNCN[C@]1(CC/C(=N/O)C1(F)CNCNC1)[Si](C)(C)C: 17

## C4H8ClNOS (±1.5 kJ/mol)

C[S@](=O)C/N=C/CCl: 0
C[S@](=O)[C@H]1N[C@@H]1CCl: 38
C[S@](=O)[C@@H]1C[N@@]1CCl: 68